Electron affinities of radicals (computed, isolated molecules, 298.15 K, ±2 kJ/mol):

radical: anion; electron affinity (kJ/mol)
- [NH]N=Cc1ccc(Cl)cc1: [NH-]N=Cc1ccc(Cl)cc1; 187.4